Bond strengths (calculated, gas phase, 298.15 K, ±3 kJ/mol)

CC(=O)OC=Cc1cccc(C2CC2)c1

bond	radicals formed	bond dissociation enthalpy (kJ/mol)
C-O	C[C]=O (acetyl radical) + [O]C=Cc1cccc(C2CC2)c1	283
C-C	[CH3] (methyl radical) + O=[C]OC=Cc1cccc(C2CC2)c1	400
C-H	CC(=O)OC=Cc1cccc([C]2CC2)c1 + [H] (hydrogen atom)	408
C-H	[CH2]C(=O)OC=Cc1cccc(C2CC2)c1 + [H] (hydrogen atom)	411
C-O	CC([O])=O + [CH]=Cc1cccc(C2CC2)c1	418
C-H	CC(=O)OC=[C]c1cccc(C2CC2)c1 + [H] (hydrogen atom)	444
C-H	CC(=O)OC=Cc1cccc(C2[CH]C2)c1 + [H] (hydrogen atom)	452
C-H	CC(=O)OC=Cc1[c]c(C2CC2)ccc1 + [H] (hydrogen atom)	470
C-H	CC(=O)OC=Cc1cc[c]c(C2CC2)c1 + [H] (hydrogen atom)	470
C-H	CC(=O)OC=Cc1c[c]cc(C2CC2)c1 + [H] (hydrogen atom)	470
C-C	CC(=O)OC=Cc1c[c]ccc1 + [CH]1CC1	470
C-H	CC(=O)OC=Cc1[c]ccc(C2CC2)c1 + [H] (hydrogen atom)	471
C-H	CC(=O)O[C]=Cc1cccc(C2CC2)c1 + [H] (hydrogen atom)	474
C-C	[CH]=COC(C)=O + [c]1cccc(C2CC2)c1	496

CC(=O)Oc1cccc(C=CCC#N)c1

bond	radicals formed	bond dissociation enthalpy (kJ/mol)
C-O	C[C]=O (acetyl radical) + N#CCC=Cc1cccc([O])c1	322
C-H	CC(=O)Oc1cccc(C=C[CH]C#N)c1 + [H] (hydrogen atom)	325
C-C	[CH3] (methyl radical) + N#CCC=Cc1cccc(O[C]=O)c1	391
C-C	[CH]=Cc1cccc(OC(C)=O)c1 + [CH2]C#N	395
C-H	[CH2]C(=O)Oc1cccc(C=CCC#N)c1 + [H] (hydrogen atom)	412
C-O	CC([O])=O + N#CCC=Cc1c[c]ccc1	419
C-C	[CH2]C=Cc1cccc(OC(C)=O)c1 + [C]#N	425
C-H	CC(=O)Oc1cccc([C]=CCC#N)c1 + [H] (hydrogen atom)	441
C-H	CC(=O)Oc1cccc(C=[C]CC#N)c1 + [H] (hydrogen atom)	462
C-H	CC(=O)Oc1[c]c(C=CCC#N)ccc1 + [H] (hydrogen atom)	469
C-H	CC(=O)Oc1c[c]cc(C=CCC#N)c1 + [H] (hydrogen atom)	473
C-H	CC(=O)Oc1cc[c]c(C=CCC#N)c1 + [H] (hydrogen atom)	477
C-H	CC(=O)Oc1[c]ccc(C=CCC#N)c1 + [H] (hydrogen atom)	479
C-C	CC(=O)Oc1c[c]ccc1 + [CH]=CCC#N	494

CC(=O)Oc1cccc(C=CCC(=O)O)c1

bond	radicals formed	bond dissociation enthalpy (kJ/mol)
C-C	[CH2]C=Cc1cccc(OC(C)=O)c1 + O=[C]O	307
C-O	C[C]=O (acetyl radical) + [O]c1cccc(C=CCC(=O)O)c1	319
C-H	CC(=O)Oc1cccc(C=C[CH]C(=O)O)c1 + [H] (hydrogen atom)	323
C-C	[CH3] (methyl radical) + O=[C]Oc1cccc(C=CCC(=O)O)c1	390
C-C	[CH]=Cc1cccc(OC(C)=O)c1 + [CH2]C(=O)O	406
C-H	[CH2]C(=O)Oc1cccc(C=CCC(=O)O)c1 + [H] (hydrogen atom)	412
C-O	CC([O])=O + O=C(O)CC=Cc1c[c]ccc1	419
C-H	CC(=O)Oc1cccc([C]=CCC(=O)O)c1 + [H] (hydrogen atom)	440
C-O	CC(=O)Oc1cccc(C=CC[C]=O)c1 + [OH] (hydroxyl radical)	457
C-H	CC(=O)Oc1cccc(C=[C]CC(=O)O)c1 + [H] (hydrogen atom)	457
O-H	CC(=O)Oc1cccc(C=CCC([O])=O)c1 + [H] (hydrogen atom)	458
C-H	CC(=O)Oc1[c]c(C=CCC(=O)O)ccc1 + [H] (hydrogen atom)	473
C-H	CC(=O)Oc1c[c]cc(C=CCC(=O)O)c1 + [H] (hydrogen atom)	473
C-H	CC(=O)Oc1cc[c]c(C=CCC(=O)O)c1 + [H] (hydrogen atom)	476
C-H	CC(=O)Oc1[c]ccc(C=CCC(=O)O)c1 + [H] (hydrogen atom)	478
C-C	CC(=O)Oc1c[c]ccc1 + [CH]=CCC(=O)O	490

CC(=O)Oc1cccc(C=Cc2ccncc2)c1

bond	radicals formed	bond dissociation enthalpy (kJ/mol)
C-O	C[C]=O (acetyl radical) + [O]c1cccc(C=Cc2ccncc2)c1	320
C-C	[CH3] (methyl radical) + O=[C]Oc1cccc(C=Cc2ccncc2)c1	397
C-H	[CH2]C(=O)Oc1cccc(C=Cc2ccncc2)c1 + [H] (hydrogen atom)	412
C-O	CC([O])=O + [c]1cccc(C=Cc2ccncc2)c1	418
C-H	CC(=O)Oc1cccc([C]=Cc2ccncc2)c1 + [H] (hydrogen atom)	435
C-H	CC(=O)Oc1cccc(C=[C]c2ccncc2)c1 + [H] (hydrogen atom)	437
C-H	CC(=O)Oc1cccc(C=Cc2c[c]ncc2)c1 + [H] (hydrogen atom)	449
C-H	CC(=O)Oc1[c]c(C=Cc2ccncc2)ccc1 + [H] (hydrogen atom)	469
C-H	CC(=O)Oc1cccc(C=Cc2[c]cncc2)c1 + [H] (hydrogen atom)	471
C-H	CC(=O)Oc1c[c]cc(C=Cc2ccncc2)c1 + [H] (hydrogen atom)	473
C-H	CC(=O)Oc1cc[c]c(C=Cc2ccncc2)c1 + [H] (hydrogen atom)	475
C-H	CC(=O)Oc1[c]ccc(C=Cc2ccncc2)c1 + [H] (hydrogen atom)	478
C-C	[CH]=Cc1cccc(OC(C)=O)c1 + [c]1ccncc1	489
C-C	CC(=O)Oc1c[c]ccc1 + [CH]=Cc1ccncc1	492

CC(C)(C)C=Cc1cccc(N)c1

bond	radicals formed	bond dissociation enthalpy (kJ/mol)
C-C	[CH3] (methyl radical) + C[C](C)C=Cc1cccc(N)c1	288
N-H	CC(C)(C)C=Cc1cccc([NH])c1 + [H] (hydrogen atom)	379
C-C	C[C](C)C (tert-butyl radical) + [CH]=Cc1cccc(N)c1	410
C-H	[CH2]C(C)(C)C=Cc1cccc(N)c1 + [H] (hydrogen atom)	427
C-H	CC(C)(C)C=[C]c1cccc(N)c1 + [H] (hydrogen atom)	430
C-N	CC(C)(C)C=Cc1c[c]ccc1 + [NH2] (amino radical)	435
C-H	CC(C)(C)[C]=Cc1cccc(N)c1 + [H] (hydrogen atom)	450
C-H	CC(C)(C)C=Cc1c[c]cc(N)c1 + [H] (hydrogen atom)	470
C-H	CC(C)(C)C=Cc1[c]c(N)ccc1 + [H] (hydrogen atom)	471
C-H	CC(C)(C)C=Cc1[c]ccc(N)c1 + [H] (hydrogen atom)	473
C-H	CC(C)(C)C=Cc1cc[c]c(N)c1 + [H] (hydrogen atom)	475
C-C	[CH]=CC(C)(C)C + Nc1c[c]ccc1	485

CC(C)(C)c1cccc(C=CCCl)c1

bond	radicals formed	bond dissociation enthalpy (kJ/mol)
C-Cl	[CH2]C=Cc1cccc(C(C)(C)C)c1 + [Cl] (chlorine atom)	273
C-C	[CH3] (methyl radical) + C[C](C)c1cccc(C=CCCl)c1	318
C-H	CC(C)(C)c1cccc(C=C[CH]Cl)c1 + [H] (hydrogen atom)	334
C-C	C[C](C)C (tert-butyl radical) + ClCC=Cc1c[c]ccc1	413
C-C	[CH]=Cc1cccc(C(C)(C)C)c1 + [CH2]Cl	421
C-H	[CH2]C(C)(C)c1cccc(C=CCCl)c1 + [H] (hydrogen atom)	427
C-H	CC(C)(C)c1cccc([C]=CCCl)c1 + [H] (hydrogen atom)	436
C-H	CC(C)(C)c1cccc(C=[C]CCl)c1 + [H] (hydrogen atom)	454
C-H	CC(C)(C)c1[c]c(C=CCCl)ccc1 + [H] (hydrogen atom)	463
C-H	CC(C)(C)c1[c]ccc(C=CCCl)c1 + [H] (hydrogen atom)	467
C-H	CC(C)(C)c1c[c]cc(C=CCCl)c1 + [H] (hydrogen atom)	470
C-H	CC(C)(C)c1cc[c]c(C=CCCl)c1 + [H] (hydrogen atom)	471
C-C	CC(C)(C)c1c[c]ccc1 + [CH]=CCCl	490

CC(C)(C)c1cccc(C=CO)c1

bond	radicals formed	bond dissociation enthalpy (kJ/mol)
C-C	[CH3] (methyl radical) + C[C](C)c1cccc(C=CO)c1	318
O-H	CC(C)(C)c1cccc(C=C[O])c1 + [H] (hydrogen atom)	325
C-C	C[C](C)C (tert-butyl radical) + OC=Cc1c[c]ccc1	412
C-H	[CH2]C(C)(C)c1cccc(C=CO)c1 + [H] (hydrogen atom)	428
C-H	CC(C)(C)c1cccc([C]=CO)c1 + [H] (hydrogen atom)	447
C-H	CC(C)(C)c1[c]c(C=CO)ccc1 + [H] (hydrogen atom)	449
C-H	CC(C)(C)c1cc[c]c(C=CO)c1 + [H] (hydrogen atom)	457
C-H	CC(C)(C)c1cccc(C=[C]O)c1 + [H] (hydrogen atom)	460
C-O	[CH]=Cc1cccc(C(C)(C)C)c1 + [OH] (hydroxyl radical)	462
C-H	CC(C)(C)c1[c]ccc(C=CO)c1 + [H] (hydrogen atom)	467
C-H	CC(C)(C)c1c[c]cc(C=CO)c1 + [H] (hydrogen atom)	470
C-C	CC(C)(C)c1c[c]ccc1 + [CH]=CO	493

CC(C)C=Cc1cccc([Si](C)(C)C)c1

bond	radicals formed	bond dissociation enthalpy (kJ/mol)
C-C	[CH3] (methyl radical) + C[CH]C=Cc1cccc([Si](C)(C)C)c1	294
C-H	C[C](C)C=Cc1cccc([Si](C)(C)C)c1 + [H] (hydrogen atom)	329
C-Si	CC(C)C=Cc1cccc([Si](C)C)c1 + [CH3] (methyl radical)	392
C-C	C[CH]C (isopropyl radical) + [CH]=Cc1cccc([Si](C)(C)C)c1	416
C-H	[CH2][Si](C)(C)c1cccc(C=CC(C)C)c1 + [H] (hydrogen atom)	424
C-H	[CH2]C(C)C=Cc1cccc([Si](C)(C)C)c1 + [H] (hydrogen atom)	426
C-Si	CC(C)C=Cc1c[c]ccc1 + C[Si](C)C	431
C-H	CC(C)C=[C]c1cccc([Si](C)(C)C)c1 + [H] (hydrogen atom)	431
C-H	CC(C)[C]=Cc1cccc([Si](C)(C)C)c1 + [H] (hydrogen atom)	452
C-H	CC(C)C=Cc1[c]c([Si](C)(C)C)ccc1 + [H] (hydrogen atom)	460
C-H	CC(C)C=Cc1cc[c]c([Si](C)(C)C)c1 + [H] (hydrogen atom)	465
C-H	CC(C)C=Cc1[c]ccc([Si](C)(C)C)c1 + [H] (hydrogen atom)	468
C-H	CC(C)C=Cc1c[c]cc([Si](C)(C)C)c1 + [H] (hydrogen atom)	469
C-C	[CH]=CC(C)C + C[Si](C)(C)c1c[c]ccc1	486